Bonds broken and formed (calculated, isolated molecules, 298.15 K, bond dissociation enthalpies in kcal/mol, ±0.5 kcal/mol)

NC(=O)CO[SiH2]O + OO → NC(=O)O + OCO[SiH2]O; broken C-C in NC(=O)CO[SiH2]O 86.8, O-O in OO 50.1; formed C-O in NC(=O)O 109.2, C-O in OCO[SiH2]O 99.1; ΔH 136.9 - 208.3 = -71.4 kcal/mol